**Isomers (computed, isolated molecules, 298.15 K, ±3 kJ/mol)**

C10H6ClNO2S:

isomer                              ΔH relative to the lowest isomer listed (kJ/mol)
O=[N+]([O-])c1ccc(-c2ccc(Cl)cc2)s1  0
O=[N+]([O-])c1ccc(-c2ccc(Cl)s2)cc1  1

C17H19N3O3S:

isomer                                                     ΔH relative to the lowest isomer listed (kJ/mol)
O=C(OC1(C(=O)Nc2csnn2)CCCCCC1)c1ccccc1                     0
C=C(OC)N(C(=O)Nc1ccnc(SC)c1)c1cccc(OC)c1                   88
O=S(=O)(N[C@@H]1CC[C@@H]2C[C@@H]2[C@H]1Oc1cccnc1)c1ccccn1  159
O=C(O[C@@]1(Oc2ccsc2)CC[C@H]2CCCC[C@H]21)c1ccnnn1          193
O=C(Cc1cccnn1)N1OCC[C@@]1(CO)CSc1ccccc1                    250
CCc1cc2nonc2cc1[C@@H](C)Nc1cccc(S(C)(=O)=O)c1              256
CC(=O)Nc1cccc(C#C/C=N/O)c1CC(=O)[C@@H]1CCNCS1              257
C#C[C@@]1(S(=O)(=O)c2conn2)C[C@H]1[C@H](C)CNCc1ccccc1      503